# Conformers (computed, isolated molecules, atoms numbered as in the SMILES, hydrogens last, ±0.1 kcal/mol)

## COc1ccc(CCN=O)cc1

conformer: shape, energy above the lowest (kcal/mol)
1: C1-O2-C3-C4 0°; C5-C6-C7-C8 91°; C6-C7-C8-N9 180°; C7-C8-N9-O10 0°, 0.00
2: C1-O2-C3-C4 180°; C5-C6-C7-C8 88°; C6-C7-C8-N9 70°; C7-C8-N9-O10 -124°, 0.17
3: C1-O2-C3-C4 180°; C5-C6-C7-C8 -87°; C6-C7-C8-N9 -176°; C7-C8-N9-O10 -113°, 0.21
4: C1-O2-C3-C4 180°; C5-C6-C7-C8 -90°; C6-C7-C8-N9 69°; C7-C8-N9-O10 -126°, 0.30

## CP(C)[C@H](CC(F)F)N=O

1: C1-P2-C4-C5 -176°; P2-C4-C5-C6 71°; C4-C5-C6-F7 177°; P2-C4-N9-O10 108°, 0.00
2: C1-P2-C4-C5 174°; P2-C4-C5-C6 153°; C4-C5-C6-F7 53°; P2-C4-N9-O10 99°, 0.63
3: C1-P2-C4-C5 172°; P2-C4-C5-C6 153°; C4-C5-C6-F7 177°; P2-C4-N9-O10 97°, 1.27
4: C1-P2-C4-C5 -73°; P2-C4-C5-C6 172°; C4-C5-C6-F7 -59°; P2-C4-N9-O10 111°, 1.53